A distorted molecule: computed positions (nm) and forces (kJ/mol/nm, ±9); atoms in the order of the SMILES, hydrogens last

# CC(=O)O/C(Cc1ccc(N)cc1)=N/O

Energy above the relaxed shape: 397.1 kJ/mol

27
positions, forces
C 0.1277 -0.0409 0.2699 -60 1153 3932
C 0.1327 0.0614 0.1716 4481 4126 -1226
O 0.2400 0.1035 0.1160 -3591 -1719 1117
O 0.0201 0.1313 0.1682 -671 -54 -1132
C 0.0133 0.2260 0.0629 1391 -5703 -2072
C 0.0236 0.1708 -0.0806 -5773 3206 2968
C -0.0257 0.0338 -0.0807 7797 1974 -1862
C -0.1453 -0.0015 -0.0775 -8488 -3948 -983
C -0.1811 -0.1417 -0.0941 -1051 -1514 -129
C -0.0883 -0.2486 -0.1262 1867 7589 2140
N -0.1189 -0.3772 -0.1169 -763 -1397 -202
C 0.0505 -0.1900 -0.1285 -1916 -3893 -352
C 0.0753 -0.0591 -0.1114 3848 614 638
N -0.0193 0.3306 0.1085 -1868 8265 1875
O -0.0269 0.4395 0.0088 2617 -6198 -2441
H 0.0662 -0.0117 0.3658 1347 -166 -1831
H 0.2256 -0.0741 0.2940 616 -280 262
H 0.0730 -0.1139 0.2298 -2004 -3324 -1427
H -0.0417 0.2505 -0.1296 555 -1312 -14
H 0.1148 0.1892 -0.1085 4972 342 -1834
H -0.2323 0.0661 -0.0892 712 -165 797
H -0.2918 -0.1696 -0.0761 1746 454 -468
H -0.2122 -0.3842 -0.1513 -614 -914 -24
H -0.0561 -0.4379 -0.1640 377 -588 -375
H 0.1273 -0.2685 -0.1369 67 771 -195
H 0.1946 -0.0242 -0.1104 -3374 -835 -68
H -0.0637 0.5150 0.0365 -2220 3514 2906